Bond strengths of CN(C)C1CCC(=O)C(O)C1 (calculated, isolated molecules, 298.15 K, ±2 kJ/mol)

bond	radicals formed	bond dissociation enthalpy (kJ/mol)
C-N	[CH3] + C[N]C1CCC(=O)C(O)C1	323
C-N	C[N]C + O=C1CC[CH]CC1O	328
C-H	CN(C)C1CCC(=O)[C](O)C1 + [H]	331
C-O	CN(C)C1C[CH]C(=O)CC1 + [OH]	380
C-H	CN(C)[C]1CCC(=O)C(O)C1 + [H]	387
C-H	[CH2]N(C)C1CCC(=O)C(O)C1 + [H]	389
C-H	CN(C)C1C[CH]C(=O)C(O)C1 + [H]	390
C-H	CN(C)C1[CH]CC(=O)C(O)C1 + [H]	413
C-H	CN(C)C1[CH]C(O)C(=O)CC1 + [H]	415
O-H	CN(C)C1CCC(=O)C([O])C1 + [H]	455